Conformers, calculated (isolated molecules, atoms numbered as in the SMILES, hydrogens last, machine-learned potential, ±0.1 kcal/mol)

**C#CCOC(=O)/C=C\C=C**

conformer: shape | relative energy (kcal/mol)
1: C2-C3-O4-C5 -179°; C3-O4-C5-O6 0°; O4-C5-C7-C8 180°; C7-C8-C9-C10 180° | 0.00
2: C2-C3-O4-C5 82°; C3-O4-C5-O6 2°; O4-C5-C7-C8 -180°; C7-C8-C9-C10 179° | 0.19
3: C2-C3-O4-C5 180°; C3-O4-C5-O6 0°; O4-C5-C7-C8 -4°; C7-C8-C9-C10 -180° | 1.28
4: C2-C3-O4-C5 83°; C3-O4-C5-O6 2°; O4-C5-C7-C8 10°; C7-C8-C9-C10 -180° | 1.84
5: C2-C3-O4-C5 -179°; C3-O4-C5-O6 0°; O4-C5-C7-C8 172°; C7-C8-C9-C10 16° | 5.82

**C#CCOC(=O)/C=C/C=O**

1: C2-C3-O4-C5 177°; C3-O4-C5-O6 0°; O4-C5-C7-C8 179°; C7-C8-C9-O10 179° | 0.00
2: C2-C3-O4-C5 82°; C3-O4-C5-O6 2°; O4-C5-C7-C8 -179°; C7-C8-C9-O10 -180° | 0.14
3: C2-C3-O4-C5 179°; C3-O4-C5-O6 0°; O4-C5-C7-C8 1°; C7-C8-C9-O10 -180° | 0.26
4: C2-C3-O4-C5 80°; C3-O4-C5-O6 3°; O4-C5-C7-C8 4°; C7-C8-C9-O10 -180° | 0.42

**C#CCOC(=O)/C=C\C=O**

1: C2-C3-O4-C5 180°; C3-O4-C5-O6 0°; O4-C5-C7-C8 -179°; C7-C8-C9-O10 -180° | 0.00
2: C2-C3-O4-C5 82°; C3-O4-C5-O6 2°; O4-C5-C7-C8 -172°; C7-C8-C9-O10 180° | 0.13
3: C2-C3-O4-C5 -180°; C3-O4-C5-O6 0°; O4-C5-C7-C8 0°; C7-C8-C9-O10 180° | 1.14
4: C2-C3-O4-C5 81°; C3-O4-C5-O6 5°; O4-C5-C7-C8 28°; C7-C8-C9-O10 -175° | 1.42
5: C2-C3-O4-C5 81°; C3-O4-C5-O6 4°; O4-C5-C7-C8 24°; C7-C8-C9-O10 -176° | 1.43